## Computed bond dissociation enthalpies (isolated molecules, 298.15 K, ±0.5 kcal/mol)

### O=C(O)c1cnc(CO)nc1

bond	radicals formed	bond dissociation enthalpy (kcal/mol)
O-H	[O]C(=O)c1cnc(CO)nc1 + hydrogen atom, [H]	111.5
C-O	O=[C]c1cnc(CO)nc1 + hydroxyl radical, [OH]	110.3
O-H	[O]Cc1ncc(C(=O)O)cn1 + hydrogen atom, [H]	109.5
C-H	O=C(O)c1[c]nc(CO)nc1 + hydrogen atom, [H]	108.0
C-C	O=[C]O + OCc1nc[c]cn1	107.5
C-C	O=C(O)c1cn[c]nc1 + [CH2]O	100.7
C-O	[CH2]c1ncc(C(=O)O)cn1 + hydroxyl radical, [OH]	84.9
C-H	O=C(O)c1cnc([CH]O)nc1 + hydrogen atom, [H]	78.2

### O=C(O)c1cnc(S)nc1

bond	radicals formed	bond dissociation enthalpy (kcal/mol)
O-H	[O]C(=O)c1cnc(S)nc1 + hydrogen atom, [H]	111.2
C-O	O=[C]c1cnc(S)nc1 + hydroxyl radical, [OH]	110.2
C-C	O=[C]O + Sc1nc[c]cn1	108.2
C-H	O=C(O)c1[c]nc(S)nc1 + hydrogen atom, [H]	108.1
S-H	O=C(O)c1cnc([S])nc1 + hydrogen atom, [H]	89.7
C-S	O=C(O)c1cn[c]nc1 + sulfanyl radical, [SH]	88.2

### O=C(O)c1cnc([N+](=O)[O-])nc1

bond	radicals formed	bond dissociation enthalpy (kcal/mol)
O-H	[O]C(=O)c1cnc([N+](=O)[O-])nc1 + hydrogen atom, [H]	111.6
C-O	O=[C]c1cnc([N+](=O)[O-])nc1 + hydroxyl radical, [OH]	110.2
C-H	O=C(O)c1[c]nc([N+](=O)[O-])nc1 + hydrogen atom, [H]	109.5
C-C	O=[C]O + O=[N+]([O-])c1nc[c]cn1	106.6
C-N	O=C(O)c1cn[c]nc1 + O=[N+][O-]	62.4

### O=C(O)c1ncc(-c2ccccc2)cn1

bond	radicals formed	bond dissociation enthalpy (kcal/mol)
C-C	O=C(O)c1nc[c]cn1 + phenyl radical, [c]1ccccc1	120.9
C-H	O=C(O)c1ncc(-c2cc[c]cc2)cn1 + hydrogen atom, [H]	113.3
C-H	O=C(O)c1ncc(-c2c[c]ccc2)cn1 + hydrogen atom, [H]	113.2
C-H	O=C(O)c1ncc(-c2[c]cccc2)cn1 + hydrogen atom, [H]	112.8
O-H	[O]C(=O)c1ncc(-c2ccccc2)cn1 + hydrogen atom, [H]	110.0
C-O	O=[C]c1ncc(-c2ccccc2)cn1 + hydroxyl radical, [OH]	109.9
C-H	O=C(O)c1n[c]c(-c2ccccc2)cn1 + hydrogen atom, [H]	106.8
C-C	O=[C]O + [c]1ncc(-c2ccccc2)cn1	99.4

### O=C(O)c1ncc(Br)cn1

bond	radicals formed	bond dissociation enthalpy (kcal/mol)
O-H	[O]C(=O)c1ncc(Br)cn1 + hydrogen atom, [H]	110.0
C-O	O=[C]c1ncc(Br)cn1 + hydroxyl radical, [OH]	109.4
C-H	O=C(O)c1n[c]c(Br)cn1 + hydrogen atom, [H]	108.5
C-C	O=[C]O + Brc1cn[c]nc1	98.7
C-Br	O=C(O)c1nc[c]cn1 + bromine atom, [Br]	82.1

### O=C(O)c1ncc(C2CC2)cn1

bond	radicals formed	bond dissociation enthalpy (kcal/mol)
C-C	O=C(O)c1nc[c]cn1 + [CH]1CC1	116.1
C-O	O=[C]c1ncc(C2CC2)cn1 + hydroxyl radical, [OH]	110.2
O-H	[O]C(=O)c1ncc(C2CC2)cn1 + hydrogen atom, [H]	109.9
C-H	O=C(O)c1ncc(C2[CH]C2)cn1 + hydrogen atom, [H]	108.8
C-H	O=C(O)c1n[c]c(C2CC2)cn1 + hydrogen atom, [H]	107.1
C-C	O=[C]O + [c]1ncc(C2CC2)cn1	99.7
C-H	O=C(O)c1ncc([C]2CC2)cn1 + hydrogen atom, [H]	97.6